Calculated geometry (gas phase, Å, at the energy minimum):

24
C9H9N3O2S
C -1.65 -2.72 -1.33
H 1.71 0.61 3.49
C -0.32 -1.34 0.53
H 1.37 1.88 -1.27
C 1.42 1.58 -0.24
C 2.87 3.56 0.32
H 2.70 3.81 -0.73
O 0.17 -1.06 1.77
O -4.26 -3.06 -1.11
C -2.64 -1.67 -1.68
C 2.13 2.31 0.71
N -0.01 -0.52 -0.42
N -3.91 -1.79 -1.60
H -0.71 -2.56 -1.86
H -5.22 -3.01 -1.09
H 2.54 4.39 0.94
H -2.05 -3.71 -1.55
C 1.61 0.86 2.45
C 0.78 0.43 0.22
H -2.30 -0.70 -2.02
N 2.23 1.96 2.00
S -1.29 -2.77 0.45
C 0.89 0.10 1.56
H 3.94 3.43 0.48
SMILES: Cc1cc2nc(SC/C=N\O)oc2cn1

38
C15H16N6O
H -0.70 4.32 1.68
H 1.96 0.40 -2.43
H 0.44 6.62 1.65
C -0.16 -0.54 -0.04
C 1.07 -0.12 -2.09
H -2.75 0.55 1.83
C -1.86 -2.24 0.41
H 1.05 -1.13 -2.50
C -2.29 -3.56 0.23
N 0.10 -2.76 -0.91
H -2.76 -6.11 -0.29
H 3.14 -0.28 -0.41
C -1.49 -4.40 -0.52
C -0.94 0.33 0.69
H 1.04 1.60 -0.05
C 0.84 5.74 1.19
C 0.91 3.60 0.59
C -1.84 -5.83 -0.79
N 0.48 2.28 0.47
H 2.31 -1.85 -0.39
N -0.32 -3.99 -1.07
C 2.25 -0.81 -0.07
H 2.75 6.29 0.28
C -0.67 1.78 0.97
O -1.48 2.44 1.62
H 2.83 3.68 -0.45
C 2.06 4.17 0.11
C -0.64 -1.88 -0.19
H 0.20 0.43 -2.43
N 1.08 -0.12 -0.62
H -3.22 -3.89 0.66
N 0.18 4.54 1.25
N -2.62 -1.38 1.14
H -1.97 -5.98 -1.87
C -2.16 -0.16 1.26
C 2.01 5.54 0.49
H -1.04 -6.48 -0.46
H 2.22 -0.76 1.02
SMILES: Cc1cc2ncc(C(=O)Nc3ccc[nH]3)c(N(C)C)c2nn1

35
C16H11N7S
H 4.50 1.08 2.81
C -0.17 -1.69 -4.46
N 0.25 -0.90 -2.22
H 0.17 -2.69 -4.21
C -3.59 2.12 1.50
C -1.91 -0.47 -3.10
N -1.53 1.71 2.63
C -1.08 1.09 1.56
C -0.65 -0.99 -3.22
H 0.68 -1.16 -4.89
C 3.06 0.18 1.49
C 4.60 -1.09 2.75
C -3.12 1.46 0.36
N 4.14 -2.24 2.26
C 4.09 0.17 2.39
N 3.15 -2.22 1.38
C -3.94 1.30 -0.80
H -0.08 0.68 1.63
H 2.60 1.09 1.14
C 2.62 -1.06 1.01
H -4.95 1.71 -0.78
N 0.92 -0.16 -0.12
C -1.37 0.28 -0.86
H -3.10 2.74 3.49
C -0.10 -0.30 -1.10
S 5.92 -1.18 3.91
H -0.96 -1.76 -5.20
C -2.29 0.17 -1.92
C -2.77 2.23 2.60
H 5.99 -2.51 3.84
C -1.82 0.93 0.36
H -4.59 2.54 1.51
H -2.63 -0.54 -3.91
N 1.56 -1.22 0.07
N -3.58 0.69 -1.88
SMILES: Cc1cc2ncc3ccncc3c2c(/N=N/c2ccc(S)nn2)n1

30
C13H11F3N2O
C 3.35 -0.66 -2.75
O 2.76 0.95 0.32
C -1.05 0.68 3.37
C -3.35 0.00 3.48
C -1.07 0.34 2.00
C -2.33 -0.50 0.09
F 3.59 -1.71 -1.96
H -2.22 0.75 5.17
H 3.00 1.42 -2.68
N -3.41 -0.32 2.21
H 0.88 -0.02 -2.00
H -4.26 -0.13 4.05
H -0.59 -1.53 -2.42
H 4.28 0.85 -1.60
F 4.32 -0.62 -3.67
C 3.29 0.63 -1.98
H -1.11 0.11 -2.82
C 0.06 0.49 1.17
H 0.98 0.87 1.58
C -1.23 -0.37 -0.72
H -2.30 -1.12 -2.41
C -2.19 0.51 4.11
C 2.35 0.62 -0.77
F 2.20 -0.92 -3.40
C -2.28 -0.15 1.47
C -1.31 -0.75 -2.17
N 1.07 0.26 -1.05
C -0.02 0.14 -0.16
H -0.14 1.06 3.82
H -3.26 -0.88 -0.30
SMILES: Cc1cc2ncccc2cc1NC(=O)CC(F)(F)F

31
C13H11N5OS
H 0.84 2.33 -2.88
C -3.59 -1.32 2.64
N 3.63 -0.63 -1.01
H 3.18 -2.91 1.23
C 1.03 1.57 -2.13
H 0.92 -1.96 1.32
C -1.02 0.17 0.64
N -4.23 -1.07 1.47
H -4.90 -1.74 1.15
H 3.73 0.50 -3.47
H -3.86 -0.37 0.85
C 1.65 -1.52 0.66
H 4.25 1.69 -2.30
C 2.25 0.99 -2.02
N -2.16 0.80 0.39
N 3.89 -1.62 -0.19
C 2.42 -0.05 -1.02
C 0.09 0.28 -0.24
C 2.91 -2.06 0.61
C -2.20 1.62 -0.67
O -3.86 -2.24 3.38
N -1.22 1.90 -1.49
C 3.40 1.36 -2.90
S -0.93 -0.75 2.13
C 1.36 -0.43 -0.16
C -2.48 -0.34 2.96
H -3.15 2.11 -0.85
H 3.10 2.16 -3.58
C -0.06 1.24 -1.27
H -2.74 0.69 2.72
H -2.25 -0.43 4.02
SMILES: Cc1cc2ncnc(SCC(N)=O)c2c2ccnnc12

34
C12H15N3O3S
C 2.60 1.37 1.44
H 2.11 -1.35 0.03
C -3.12 -1.14 0.77
C 0.20 2.37 1.36
C -0.87 2.26 0.51
N 1.59 -1.28 -0.84
O -0.20 -2.46 -2.10
H 2.54 0.43 -1.33
O 0.92 -3.52 -0.16
H -1.04 1.21 -1.34
H 2.95 2.26 1.96
C 1.02 0.25 -2.75
C -0.87 -1.69 0.28
H 3.36 1.12 0.69
H -1.85 2.70 0.55
H -2.48 -2.07 -1.08
N -0.40 -1.23 1.44
H -3.34 -0.20 2.70
H -0.58 -0.82 -2.87
N -0.51 1.45 -0.52
S 0.39 -2.37 -0.79
C -1.30 -0.70 2.27
O -0.38 0.12 -2.94
H 2.57 0.55 2.16
H 1.55 -0.49 -3.36
H -0.91 -0.31 3.20
H -4.17 -1.10 0.52
C 1.26 1.60 0.82
H 1.28 1.24 -3.09
H 0.23 2.94 2.28
C -2.19 -1.68 -0.12
C 0.80 1.05 -0.36
C 1.49 0.13 -1.31
C -2.66 -0.64 1.98
SMILES: Cc1cc[nH]c1[C@H](CO)NS(=O)(=O)c1ccccn1